Computed bond lengths and angles (gas phase, atoms numbered as in the SMILES, hydrogens last):

**C=C[C@@H](OC/C=C\Cl)c1ccc(C(F)(F)F)cc1**

bond: length (Å)
C1=C2: 1.330
C2-C3: 1.500
C3-O4: 1.416
O4-C5: 1.422
C5-C6: 1.496
C6=C7: 1.330
C7-Cl8: 1.729
C3-C9: 1.517
C9:C10: 1.388
C10:C11: 1.393
C11:C12: 1.386
C12-C13: 1.499
C13-F14: 1.340
C13-F15: 1.336
C13-F16: 1.341
C12:C17: 1.395
C17:C18: 1.384
C18:C9: 1.397
C1-H19: 1.080
C1-H20: 1.080
C2-H21: 1.084
C3-H22: 1.098
C5-H23: 1.089
C5-H24: 1.092
C6-H25: 1.083
C7-H26: 1.078
C10-H27: 1.082
C11-H28: 1.080
C17-H29: 1.081
C18-H30: 1.081

angle: value (degrees)
C1-C2-C3: 124.7
C2-C3-O4: 108.7
C2-C3-C9: 110.5
O4-C3-C9: 111.0
C3-O4-C5: 112.8
O4-C5-C6: 110.9
C5-C6-C7: 126.8
C6-C7-Cl8: 124.0
C3-C9-C10: 121.2
C3-C9-C18: 119.3
C10-C9-C18: 119.5
C9-C10-C11: 120.6
C10-C11-C12: 119.4
C11-C12-C13: 120.9

**C=C[C@@H](OC/C=C/Cl)c1ccc(F)cc1**

bond: length (Å)
C1=C2: 1.330
C2-C3: 1.500
C3-O4: 1.414
O4-C5: 1.409
C5-C6: 1.492
C6=C7: 1.327
C7-Cl8: 1.727
C3-C9: 1.516
C9:C10: 1.390
C10:C11: 1.393
C11:C12: 1.381
C12-F13: 1.343
C12:C14: 1.386
C14:C15: 1.387
C15:C9: 1.395
C1-H16: 1.080
C1-H17: 1.079
C2-H18: 1.083
C3-H19: 1.099
C5-H20: 1.098
C5-H21: 1.097
C6-H22: 1.082
C7-H23: 1.077
C10-H24: 1.082
C11-H25: 1.080
C14-H26: 1.080
C15-H27: 1.081

angle: value (degrees)
C1-C2-C3: 124.9
C2-C3-O4: 108.8
C2-C3-C9: 110.5
O4-C3-C9: 111.6
C3-O4-C5: 112.5
O4-C5-C6: 110.1
C5-C6-C7: 123.2
C6-C7-Cl8: 122.1
C3-C9-C10: 121.2
C3-C9-C15: 119.5
C10-C9-C15: 119.3
C9-C10-C11: 120.9
C10-C11-C12: 118.2
C11-C12-F13: 118.9

**C=C[C@@H](OC/C=C\Cl)c1ccc(F)cc1**

bond: length (Å)
C1=C2: 1.330
C2-C3: 1.500
C3-O4: 1.418
O4-C5: 1.420
C5-C6: 1.496
C6=C7: 1.330
C7-Cl8: 1.729
C3-C9: 1.516
C9:C10: 1.390
C10:C11: 1.393
C11:C12: 1.380
C12-F13: 1.344
C12:C14: 1.386
C14:C15: 1.387
C15:C9: 1.396
C1-H16: 1.079
C1-H17: 1.080
C2-H18: 1.084
C3-H19: 1.098
C5-H20: 1.089
C5-H21: 1.092
C6-H22: 1.084
C7-H23: 1.078
C10-H24: 1.082
C11-H25: 1.080
C14-H26: 1.080
C15-H27: 1.082

angle: value (degrees)
C1-C2-C3: 124.8
C2-C3-O4: 108.5
C2-C3-C9: 110.7
O4-C3-C9: 111.5
C3-O4-C5: 113.0
O4-C5-C6: 111.1
C5-C6-C7: 126.9
C6-C7-Cl8: 124.0
C3-C9-C10: 121.2
C3-C9-C15: 119.5
C10-C9-C15: 119.2
C9-C10-C11: 120.9
C10-C11-C12: 118.3
C11-C12-F13: 118.9

**C=C[C@@H](OC/C=C\Cl)c1ccccc1**

bond: length (Å)
C1=C2: 1.330
C2-C3: 1.497
C3-O4: 1.424
O4-C5: 1.422
C5-C6: 1.496
C6=C7: 1.330
C7-Cl8: 1.729
C3-C9: 1.515
C9:C10: 1.394
C10:C11: 1.390
C11:C12: 1.392
C12:C13: 1.390
C13:C14: 1.391
C14:C9: 1.391
C1-H15: 1.082
C1-H16: 1.080
C2-H17: 1.084
C3-H18: 1.096
C5-H19: 1.092
C5-H20: 1.089
C6-H21: 1.083
C7-H22: 1.078
C10-H23: 1.082
C11-H24: 1.081
C12-H25: 1.081
C13-H26: 1.081
C14-H27: 1.083

angle: value (degrees)
C1-C2-C3: 123.6
C2-C3-O4: 106.6
C2-C3-C9: 110.8
O4-C3-C9: 111.5
C3-O4-C5: 112.6
O4-C5-C6: 111.0
C5-C6-C7: 126.6
C6-C7-Cl8: 123.9
C3-C9-C10: 120.3
C3-C9-C14: 120.3
C10-C9-C14: 119.3
C9-C10-C11: 120.3
C10-C11-C12: 120.2
C11-C12-C13: 119.8

**C=C[C@@H](OC/C=C\F)C(C)=O**

bond: length (Å)
C1=C2: 1.331
C2-C3: 1.500
C3-O4: 1.406
O4-C5: 1.421
C5-C6: 1.489
C6=C7: 1.324
C7-F8: 1.344
C3-C9: 1.536
C9-C10: 1.503
C9=O11: 1.210
C1-H12: 1.080
C1-H13: 1.080
C2-H14: 1.083
C3-H15: 1.096
C5-H16: 1.093
C5-H17: 1.095
C6-H18: 1.080
C7-H19: 1.079
C10-H20: 1.090
C10-H21: 1.085
C10-H22: 1.089

angle: value (degrees)
C1-C2-C3: 124.2
C2-C3-O4: 110.1
C2-C3-C9: 107.3
O4-C3-C9: 112.2
C3-O4-C5: 111.8
O4-C5-C6: 107.9
C5-C6-C7: 124.3
C6-C7-F8: 122.0
C3-C9-C10: 116.9
C3-C9-O11: 119.6
C10-C9-O11: 123.4

**C=C[C@@H](OC/C=C/F)N(C)C**

bond: length (Å)
C1=C2: 1.330
C2-C3: 1.505
C3-O4: 1.429
O4-C5: 1.420
C5-C6: 1.495
C6=C7: 1.324
C7-F8: 1.341
C3-N9: 1.434
N9-C10: 1.454
N9-C11: 1.456
C1-H12: 1.081
C1-H13: 1.080
C2-H14: 1.083
C3-H15: 1.096
C5-H16: 1.089
C5-H17: 1.095
C6-H18: 1.082
C7-H19: 1.081
C10-H20: 1.089
C10-H21: 1.089
C10-H22: 1.097
C11-H23: 1.089
C11-H24: 1.087
C11-H25: 1.096

angle: value (degrees)
C1-C2-C3: 124.7
C2-C3-O4: 111.4
C2-C3-N9: 111.1
O4-C3-N9: 111.0
C3-O4-C5: 113.5
O4-C5-C6: 111.9
C5-C6-C7: 121.5
C6-C7-F8: 122.0
C3-N9-C10: 111.9
C3-N9-C11: 113.7
C10-N9-C11: 110.8